Computed proton affinities of CC(C)CC(=O)OCS(C)=O (isolated molecules, 298.15 K, machine-learned potential, ±2 kJ/mol)

{"ion_formed": "CC(C)CC(=O)OCS(C)=[OH+]", "atom": "O", "proton_affinity_kj_per_mol": 914}